# Reaction thermochemistry (computed, gas phase, 298.15 K, from a machine-learned potential, ±0.6 kcal/mol)

reaction	reaction enthalpy (kcal/mol)	Gibbs energy of reaction (kcal/mol)
CSCC=NCC=O + C#N = CSCC=NCC(O)C#N	-16.4	-5.3
CSCC=NCC=O + NO = CSCC=NCC=NO + O	-13.3	-12.1
CSCC=NCC=O + OO = CSCC=NCC(=O)O + O	-88.4	-87.0
CSCC=NCC=O + C = C=O + CCN=CCSC	8.6	7.1
CSCC=NCC=O + OO = CS(=O)CC=NCC=O + O	-51.4	-49.9
CSCC=NCC=O + [H][H] = CSCC=NCCO	-19.9	-11.2
CSCC=NCC=O + O = CSCC=NCC(O)O	-10.1	1.2
CSCC=NCC=O + CO = COC(O)CN=CCSC	-15.9	-2.7
C=CCC(CBr)=NC + C=CC=C = CN=C(CBr)CC1CC=CCC1	-39.6	-24.4
C=CCC(CBr)=NC + Cl = C=CCC(CCl)=NC + Br	2.6	2.5
C=CCC(CBr)=NC + C = C=CCC=NC + CCBr	4.0	1.8
C=CCC(CBr)=NC + C = C=CCC(C)=NC + CBr	3.1	1.1
C=CCC(CBr)=NC + Br = CN=C(CBr)CCCBr	-17.3	-5.9
C=CCC(CBr)=NC + N = C=CCC(CN)=NC + Br	4.2	4.4
C=CCC(CBr)=NC + O = CN=C(CBr)CCCO	-9.5	2.6
C=CCC(CBr)=NC + ClCl = C=CCC(=NC)C(Cl)Br + Cl	-25.9	-25.0
NC1COC(O)C1 = NC1COC(=O)C1 + [H][H]	5.3	-3.7
NC1COC(O)C1 + ClCl = NC1COC(O)(Cl)C1 + Cl	-32.4	-32.5
NC1COC(O)C1 + ClCl = NC1(Cl)COC(O)C1 + Cl	-34.1	-33.4
NC1COC(O)C1 = NC1C=COC1 + O	16.3	4.3